Computed bonds broken and formed (gas phase, 298.15 K, bond dissociation enthalpies in kcal/mol, ±0.5 kcal/mol)

CP(C)CC#CC(N)=O + Cl → NC(=O)Cl + C#CCP(C)C: ΔH 4.4 kcal/mol
  broken: C-C in CP(C)CC#CC(N)=O 117.6, Cl-H in Cl 103.0
  formed: C-Cl in NC(=O)Cl 84.4, C-H in C#CCP(C)C 131.8